Conformers, calculated (gas phase, atoms numbered as in the SMILES, hydrogens last, ±0.4 kJ/mol)

C=C/C=C(/C(=O)CC(=O)O)C(C)C

conformer,shape,relative energy (kJ/mol)
1,C1-C2-C3-C4 -179°; C3-C4-C5-O6 163°; C4-C5-C7-C8 -62°; C5-C7-C8-O9 -31°; C7-C8-O10-H20 177°,0.0
2,C1-C2-C3-C4 180°; C3-C4-C5-O6 178°; C4-C5-C7-C8 -179°; C5-C7-C8-O9 -97°; C7-C8-O10-H20 -176°,0.1
3,C1-C2-C3-C4 -179°; C3-C4-C5-O6 171°; C4-C5-C7-C8 -62°; C5-C7-C8-O9 127°; C7-C8-O10-H20 -180°,1.3
4,C1-C2-C3-C4 179°; C3-C4-C5-O6 158°; C4-C5-C7-C8 134°; C5-C7-C8-O9 -144°; C7-C8-O10-H20 -8°; hydrogen bond O10-H···O6 1.79 Å,3.0
5,C1-C2-C3-C4 41°; C3-C4-C5-O6 164°; C4-C5-C7-C8 -165°; C5-C7-C8-O9 164°; C7-C8-O10-H20 7°; hydrogen bond O10-H···O6 1.70 Å,11.8

CO[C@H]1NC(=O)[C@@H]1c1cccs1

conformer,shape,relative energy (kJ/mol)
1,C1-O2-C3-N4 180°; C5-C7-C8-C9 9°,0.0
2,C1-O2-C3-N4 76°; C5-C7-C8-C9 8°,0.9
3,C1-O2-C3-N4 179°; C5-C7-C8-C9 135°,3.6

C[Si](C)(C)N1CNCC(OC(F)(F)F)(OC(F)(F)F)C1

conformer,shape,relative energy (kJ/mol)
1,C1-Si2-N5-C6 52°; C8-C9-O10-C11 49°; C9-O10-C11-F12 49°; C8-C9-O15-C16 165°; C9-O15-C16-F17 -75°; Si2 on N5 axial; O10 on C9 axial; O15 on C9 equatorial,0.0
2,C1-Si2-N5-C6 -172°; C8-C9-O10-C11 -22°; C9-O10-C11-F12 -177°; C8-C9-O15-C16 -48°; C9-O15-C16-F17 -163°; Si2 on N5 axial; O10 on C9 equatorial; O15 on C9 axial,9.4
3,C1-Si2-N5-C6 22°; C8-C9-O10-C11 37°; C9-O10-C11-F12 -85°; C8-C9-O15-C16 -171°; C9-O15-C16-F17 -43°,9.6
4,C1-Si2-N5-C6 67°; C8-C9-O10-C11 -165°; C9-O10-C11-F12 80°; C8-C9-O15-C16 14°; C9-O15-C16-F17 61°; Si2 on N5 equatorial; O10 on C9 axial; O15 on C9 equatorial,20.0
5,C1-Si2-N5-C6 -164°; C8-C9-O10-C11 -101°; C9-O10-C11-F12 59°; C8-C9-O15-C16 169°; C9-O15-C16-F17 38°; Si2 on N5 equatorial; O10 on C9 equatorial; O15 on C9 axial,21.8

CC(C)CC(=O)OC(=O)CC(C)(C)C

conformer,shape,relative energy (kJ/mol)
1,C1-C2-C4-C5 -67°; C2-C4-C5-O6 -17°; C4-C5-O7-C8 -74°; C5-O7-C8-O9 -4°; O7-C8-C10-C11 -99°,0.0
2,C1-C2-C4-C5 170°; C2-C4-C5-O6 -18°; C4-C5-O7-C8 177°; C5-O7-C8-O9 -103°; O7-C8-C10-C11 -177°,0.9
3,C1-C2-C4-C5 170°; C2-C4-C5-O6 -16°; C4-C5-O7-C8 -77°; C5-O7-C8-O9 -2°; O7-C8-C10-C11 -174°,1.4
4,C1-C2-C4-C5 58°; C2-C4-C5-O6 -129°; C4-C5-O7-C8 45°; C5-O7-C8-O9 12°; O7-C8-C10-C11 167°,1.8
5,C1-C2-C4-C5 68°; C2-C4-C5-O6 15°; C4-C5-O7-C8 -170°; C5-O7-C8-O9 -137°; O7-C8-C10-C11 141°,3.8